Proton affinities (calculated, isolated molecules, 298.15 K, machine-learned potential, ±0.4 kcal/mol)

O=CC(O)C(O)[N+](=O)[O-]

ion formed	atom	proton affinity (kcal/mol)
O=CC([OH2+])C(O)[N+](=O)[O-]	O	183.3

S=CS

ion formed	atom	proton affinity (kcal/mol)
SC=[SH+]	S	192.8
S=C[SH2+]	S	168.3

C#CCCP

ion formed	atom	proton affinity (kcal/mol)
C#CCC[PH3+]	P	206.4

FCCC=S

ion formed	atom	proton affinity (kcal/mol)
FCCC=[SH+]	S	192.9

COCN1C=CC=CC1

ion formed	atom	proton affinity (kcal/mol)
COC[NH+]1C=CC=CC1	N	218.1

O=C=C(F)CCF

ion formed	atom	proton affinity (kcal/mol)
[OH+]=C=C(F)CCF	O	164.5

CC=CC(=O)CCC

ion formed	atom	proton affinity (kcal/mol)
CC=CC(=[OH+])CCC	O	207.7

N#CCC(O)Cl

ion formed	atom	proton affinity (kcal/mol)
[NH+]#CCC(O)Cl	N	188.6
N#CCC([OH2+])Cl	O	167.6